Bonds broken and formed (computed, gas phase, 298.15 K, bond dissociation enthalpies in kJ/mol, ±2 kJ/mol)

S=C(NBr)Nc1ccc(Cl)cc1 + C -> CCl + S=C(NBr)Nc1ccccc1; broken Cl-C in S=C(NBr)Nc1ccc(Cl)cc1 405.8, C-H in C 438.0; formed Cl-C in CCl 349.7, C-H in S=C(NBr)Nc1ccccc1 474.2; ΔH 843.8 - 823.9 = 19.9 kJ/mol

C#CCNCC(=O)O + C -> CO + C#CCNCC=O; broken O-C in C#CCNCC(=O)O 456.3, C-H in C 438.0; formed O-C in CO 384.1, C-H in C#CCNCC=O 374.3; ΔH 894.3 - 758.4 = 135.9 kJ/mol

C=C(C)NCC(=O)O + S -> C=C(C)S + NCC(=O)O; broken C-N in C=C(C)NCC(=O)O 415.2, S-H in S 380.5; formed C-S in C=C(C)S 353.2, N-H in NCC(=O)O 422.0; ΔH 795.7 - 775.2 = 20.5 kJ/mol